**Bond lengths and angles of C[C@@H]1CC[C@@H]2CCCC[C@]2(NN)C[C@H](/N=N/c2ccccn2)C1, computed (isolated molecules, atoms numbered as in the SMILES, hydrogens last)**

bond	length (Å)
C1-C2	1.526
C2-C3	1.527
C3-C4	1.535
C4-C5	1.546
C5-C6	1.531
C6-C7	1.524
C7-C8	1.523
C8-C9	1.525
C9-C10	1.539
C10-N11	1.477
N11-N12	1.420
C10-C13	1.534
C13-C14	1.532
C14-N15	1.474
N15=N16	1.243
N16-C17	1.438
C17:C18	1.394
C18:C19	1.385
C19:C20	1.391
C20:C21	1.388
C21:N22	1.335
C14-C23	1.535
C23-C2	1.527
C10-C5	1.549
N22:C17	1.328

angle	value (degrees)
C1-C2-C3	108.8
C1-C2-C23	109.5
C3-C2-C23	114.4
C2-C3-C4	118.6
C3-C4-C5	119.6
C4-C5-C6	113.8
C4-C5-C10	117.4
C6-C5-C10	111.7
C5-C6-C7	111.1
C6-C7-C8	111.0
C7-C8-C9	111.1
C8-C9-C10	114.2
C9-C10-N11	106.5
C9-C10-C13	107.5